Computed geometry (isolated molecules, Å, at the energy minimum)

**C[Si](C)(C)/C=C/C=C/C=C/[Si](C)(C)C, C12H24Si2**

38
C12H24Si2
C -1.48 0.26 -2.69
C -3.75 -0.63 -4.52
H 0.72 -1.30 0.31
H -4.19 -1.25 -3.73
H -1.38 -2.72 -5.34
H 4.22 -0.34 4.37
C -0.74 -0.32 -1.73
Si -1.89 -0.53 -4.33
Si 1.89 0.53 4.33
C 0.34 -0.30 0.49
H 0.29 1.32 1.91
C -1.19 0.52 -5.71
H -0.11 0.60 -5.64
C -0.41 0.30 -0.46
H 1.80 -1.27 2.48
H -4.20 0.36 -4.46
H 0.17 -0.61 5.70
H 4.06 1.08 5.40
H -1.84 1.27 -2.48
H -1.60 1.53 -5.68
C 0.68 0.32 1.75
H -0.35 -1.32 -1.88
H 0.05 2.19 4.37
C -1.14 -2.24 -4.39
H -4.01 -1.06 -5.48
C 1.44 -0.26 2.70
C 1.14 2.23 4.42
H 1.55 -0.12 6.69
H 1.41 2.71 5.36
H 1.49 2.87 3.61
H 1.66 -1.55 5.67
H -0.79 1.30 -0.29
H -1.54 -2.87 -3.59
C 3.75 0.65 4.45
H 4.16 1.27 3.65
H -0.06 -2.20 -4.29
C 1.26 -0.54 5.73
H -1.44 0.09 -6.68

Rotational constants (GHz): 1.530, 0.116, 0.115

**C[Si](C)(C)/C=C/C=C\C=C\[Si](C)(C)C, C12H24Si2**

38
C12H24Si2
C 0.84 1.72 0.14
H 4.84 3.21 -1.09
C 2.01 2.38 0.24
H 3.94 1.66 2.78
C 4.72 2.13 -1.11
C 4.52 2.00 1.93
H 5.72 1.69 -1.08
H -4.75 -3.62 1.05
Si 3.68 1.54 0.32
C -4.29 -2.42 -1.94
H -2.54 2.40 -0.07
C -3.11 -0.20 -0.23
H 0.84 0.64 0.11
H -3.67 -2.15 -2.79
H 5.51 1.54 1.99
H -1.27 -2.75 0.69
C -1.65 1.78 -0.03
H -1.02 -0.30 -0.06
H 2.95 -0.60 -0.70
H -3.95 0.48 -0.27
H 2.84 -0.68 1.06
C -4.52 -2.55 1.10
H -1.14 -2.67 -1.07
C -1.89 0.35 -0.11
H -5.47 -2.01 1.08
H -0.42 3.47 0.12
H 4.41 -0.81 0.27
H -5.23 -1.86 -2.02
H -4.53 -3.48 -2.01
C -0.45 2.39 0.08
H -1.97 -4.03 -0.30
H 4.64 3.08 2.01
H -4.04 -2.35 2.05
H 1.96 3.47 0.28
H 4.27 1.86 -2.06
Si -3.43 -2.04 -0.33
C 3.44 -0.31 0.23
C -1.80 -2.95 -0.24

Rotational constants (GHz): 1.003, 0.159, 0.150

**C[Si](C)(C)\C=C/C=C/C=C/[Si](C)(C)C, C12H24Si2**

38
C12H24Si2
C -1.27 2.29 -1.21
H -2.37 -0.16 -1.08
H -1.18 4.29 -1.74
H 1.36 5.89 -2.01
H 2.24 1.82 -1.18
H -1.58 -5.63 2.45
H 0.58 6.35 -0.49
C -0.74 1.08 -0.61
C -0.64 3.49 -1.25
H -2.94 -4.86 1.63
H 3.37 3.16 -0.96
H 0.05 -5.02 -1.42
H 2.06 3.93 1.71
H 0.24 1.13 -0.15
C 2.39 2.88 -1.35
H 1.58 -3.31 0.69
C -1.49 -2.50 -0.03
H 0.12 -1.22 0.44
H -2.03 -3.97 2.85
H 2.31 6.05 -0.54
H 0.87 2.63 1.58
H -2.25 2.19 -1.66
H -2.47 -2.53 -0.51
C -1.39 -0.09 -0.61
C 1.35 5.72 -0.93
H 1.32 -4.60 1.86
H 0.82 -2.96 2.24
H -0.25 -6.29 -0.23
C -0.63 -5.35 -0.64
H -1.60 -5.56 -1.10
Si 1.05 3.91 -0.55
C 0.89 -3.69 1.44
H 0.33 4.29 1.79
C 1.08 3.66 1.30
C -1.94 -4.69 2.03
Si -0.79 -4.06 0.70
C -0.86 -1.31 -0.03
H 2.40 3.04 -2.43

Rotational constants (GHz): 1.204, 0.148, 0.144

**C[Si](C)(C)/C=C/C=C/C=C\c1ccc(F)cc1, C15H19FSi**

36
C15H19FSi
C -3.20 1.82 -1.47
H 4.11 -2.74 -1.25
H 2.33 -2.40 1.29
C -3.73 -0.35 -0.30
H 3.80 -2.26 2.26
C -3.98 1.01 -0.52
H -1.26 0.46 -0.03
C -5.51 -0.45 1.28
H 5.96 -0.13 1.55
H 5.31 -1.52 -1.66
F -6.24 -1.15 2.16
H 0.99 -0.33 0.42
C 2.69 0.15 -0.72
H -4.30 -2.13 0.77
C -5.05 1.60 0.16
C 3.08 -1.69 1.67
H 0.77 1.50 -2.07
H 5.71 0.94 0.18
C 0.41 0.96 -1.21
H -1.45 2.42 -2.42
H -6.63 1.34 1.61
H -2.94 -0.84 -0.86
H -3.77 2.52 -2.06
H 5.58 -2.58 -0.28
C -0.91 1.00 -0.90
H 2.57 -1.00 2.34
H 3.03 0.71 -1.59
H -5.28 2.65 -0.01
C -4.48 -1.08 0.60
C 5.20 0.40 0.98
C -1.87 1.78 -1.66
H 4.73 1.13 1.63
C -5.81 0.88 1.07
C 1.38 0.21 -0.44
C 4.82 -2.02 -0.83
Si 3.95 -0.80 0.28

Rotational constants (GHz): 0.798, 0.121, 0.110